Geometry and vibrations, computed (gas phase, Å, at the energy minimum):

CS(=O)(=O)[C@@H]1C[C@H](CN)CC[C@@H]1S, C8H17NO2S2:

Harmonic vibrations (cm^-1): 59, 77, 98, 116, 142, 181, 198, 213, 225, 245, 257, 267, 292, 318, 346, 374, 403, 437, 486, 492, 518, 561, 585, 708, 723, 797, 816, 848, 868, 894, 935, 955, 962, 973, 976, 987, 1061, 1075, 1102, 1105, 1117, 1142, 1157, 1173, 1199, 1242, 1249, 1264, 1300, 1307, 1335, 1338, 1350, 1354, 1359, 1363, 1385, 1392, 1410, 1434, 1457, 1471, 1488, 1491, 1501, 1512, 1665, 2701, 2965, 3009, 3021, 3024, 3030, 3034, 3063, 3070, 3083, 3086, 3096, 3114, 3168, 3183, 3515, 3598
Zero-point energy: 160.0 kcal/mol
Entropy at 298.15 K (vibrations below 60 cm^-1 counted as 60): 495.5 J/(mol K)
Rotational constants (GHz): 0.949, 0.422, 0.347

30
C8H17NO2S2
H 2.8534 -0.0321 -0.4162
H -2.4501 1.0644 0.9717
H 1.3233 1.6094 0.7510
H -0.7967 2.9244 0.8107
H 0.4021 0.7503 -2.0199
H 0.2637 -1.5297 -1.0882
H 3.8832 1.0030 -2.4656
H -1.2496 2.2691 -0.7590
H -1.6650 -3.5724 1.8530
C -0.7082 2.0506 0.1658
C -1.2343 -0.3584 -0.0785
C -1.0453 -2.7659 1.4667
O -3.2235 -1.3601 1.3065
C 0.8947 0.5387 -1.0652
C 0.2185 -0.6693 -0.4176
C 0.7522 1.7677 -0.1706
C -1.3919 0.8580 0.8347
H -0.2493 -3.1661 0.8468
H -0.6556 -2.1550 2.2754
N 2.9980 1.3101 -2.0877
H -1.7672 0.0106 3.0077
H 0.7563 -0.9267 0.4991
H 2.3956 -0.6707 -1.9916
H 1.1779 2.6395 -0.6689
O -2.4271 -2.5826 -0.7073
S -2.1444 -1.8080 0.4679
S -0.6957 0.6408 2.5125
H 3.2062 2.0788 -1.4650
C 2.3526 0.2188 -1.3614
H -1.7739 -0.1374 -1.0069

CS(=O)(=O)[C@@H]1C[C@H](CN)CC[C@H]1S, C8H17NO2S2:

Harmonic vibrations (cm^-1): 50, 72, 104, 113, 147, 174, 190, 216, 227, 250, 254, 283, 311, 333, 348, 366, 420, 422, 446, 471, 502, 541, 550, 741, 760, 788, 808, 849, 863, 869, 895, 954, 963, 977, 985, 1008, 1056, 1064, 1094, 1110, 1124, 1145, 1154, 1171, 1183, 1233, 1248, 1275, 1288, 1312, 1326, 1340, 1350, 1356, 1368, 1378, 1380, 1395, 1404, 1408, 1457, 1471, 1487, 1494, 1497, 1504, 1665, 2701, 2983, 3016, 3022, 3024, 3031, 3042, 3061, 3072, 3078, 3082, 3095, 3116, 3166, 3183, 3508, 3598
Zero-point energy: 159.8 kcal/mol
Entropy at 298.15 K (vibrations below 60 cm^-1 counted as 60): 496.4 J/(mol K)
Rotational constants (GHz): 0.832, 0.464, 0.327

30
C8H17NO2S2
C 1.0307 -0.6328 -1.1921
C 0.4592 1.2267 1.0498
C 1.5746 1.4977 0.0395
C -0.6429 0.3967 0.3880
H -3.5887 1.1729 0.2857
O -1.4837 0.0664 2.8704
H 1.1790 2.1299 -0.7622
H 2.0186 -2.5213 -0.9380
H 0.8570 0.6624 1.8932
H -3.9816 1.0192 2.0197
H -1.1088 0.9757 -0.4153
H 0.5981 -0.0619 -2.0245
S -0.0711 2.8477 1.6906
H 2.4429 -1.6829 -2.4144
C 2.1275 0.2085 -0.5527
H -0.8805 -1.4844 -0.6188
H -2.7567 2.2160 1.4870
C -3.1995 1.2434 1.2975
H 2.6090 -0.3773 0.2370
H 0.3355 -1.5041 0.6463
C -0.0718 -0.9066 -0.1763
O -2.5834 -1.2482 1.0758
H 0.2707 -2.2749 -3.2718
H -0.0574 -3.1215 -1.9222
H -0.6485 2.3823 2.8047
C 1.6050 -1.9315 -1.7599
S -1.9877 -0.0217 1.5259
H 2.3620 2.0660 0.5341
N 0.6940 -2.7852 -2.5079
H 2.8985 0.4427 -1.2890